**Bonds broken and formed, computed (gas phase, 298.15 K, bond dissociation enthalpies in kJ/mol, from a machine-learned potential, ±2 kJ/mol)**

C=COCC(=C)CO + CCl (chloromethane) → C (methane) + C=C(CO)COC=CCl
Broken: H-C in C=COCC(=C)CO 472, C-Cl in CCl (chloromethane) 350
Formed: H-C in C (methane) 438, C-Cl in C=C(CO)COC=CCl 392
ΔH = 822 - 830 = -8 kJ/mol

C=COCC(=C)COC + O (water) → COO (methyl hydroperoxide) + C=COCC(=C)C
Broken: O-C in C=COCC(=C)COC 302, O-H in O (water) 496
Formed: O-O in COO (methyl hydroperoxide) 184, C-H in C=COCC(=C)C 374
ΔH = 798 - 558 = 240 kJ/mol

C=COCC(=C)Cl + OO (hydrogen peroxide) → O (water) + C=C(Cl)COC=CO
Broken: H-C in C=COCC(=C)Cl 473, O-O in OO (hydrogen peroxide) 210
Formed: H-O in O (water) 496, C-O in C=C(Cl)COC=CO 453
ΔH = 683 - 949 = -266 kJ/mol

C=COCC(=C)O + OO (hydrogen peroxide) → C=C(O)COC=CO + O (water)
Broken: C-H in C=COCC(=C)O 473, O-O in OO (hydrogen peroxide) 210
Formed: C-O in C=C(O)COC=CO 455, H-O in O (water) 496
ΔH = 683 - 951 = -268 kJ/mol

C=COCC(=C)S + F (hydrogen fluoride) → C=CF + C=C(S)CO
Broken: C-O in C=COCC(=C)S 420, F-H in F (hydrogen fluoride) 570
Formed: C-F in C=CF 519, O-H in C=C(S)CO 442
ΔH = 990 - 961 = 29 kJ/mol